Computed bond lengths and angles (gas phase, atoms numbered as in the SMILES, hydrogens last):

CN(CN)c1cccc(C(N)=O)c1/C=N\OC(F)(F)F

bond: length (Å)
C1-N2: 1.450
N2-C3: 1.481
C3-N4: 1.434
N2-C5: 1.410
C5:C6: 1.398
C6:C7: 1.388
C7:C8: 1.389
C8:C9: 1.392
C9-C10: 1.498
C10-N11: 1.364
C10=O12: 1.215
C9:C13: 1.396
C13-C14: 1.477
C14=N15: 1.274
N15-O16: 1.429
O16-C17: 1.359
C17-F18: 1.326
C17-F19: 1.324
C17-F20: 1.325
C13:C5: 1.404

angle: value (degrees)
C1-N2-C3: 111.5
C1-N2-C5: 115.9
C3-N2-C5: 114.1
N2-C3-N4: 115.9
N2-C5-C6: 123.4
N2-C5-C13: 117.5
C6-C5-C13: 119.1
C5-C6-C7: 120.3
C6-C7-C8: 120.5
C7-C8-C9: 119.8
C8-C9-C10: 120.1
C8-C9-C13: 120.1
C10-C9-C13: 119.7
C9-C10-N11: 115.0

CN(CN)c1ccccc1N(C=O)C(=O)Nc1nnns1

bond: length (Å)
C1-N2: 1.453
N2-C3: 1.476
C3-N4: 1.442
N2-C5: 1.413
C5:C6: 1.398
C6:C7: 1.390
C7:C8: 1.389
C8:C9: 1.388
C9:C10: 1.387
C10-N11: 1.435
N11-C12: 1.387
C12=O13: 1.210
N11-C14: 1.406
C14=O15: 1.213
C14-N16: 1.363
N16-C17: 1.371
C17:N18: 1.310
N18:N19: 1.356
N19:N20: 1.276
N20:S21: 1.683
C10:C5: 1.404
S21:C17: 1.703

angle: value (degrees)
C1-N2-C3: 111.9
C1-N2-C5: 115.3
C3-N2-C5: 114.0
N2-C3-N4: 117.7
N2-C5-C6: 123.2
N2-C5-C10: 119.3
C6-C5-C10: 117.5
C5-C6-C7: 121.0
C6-C7-C8: 120.5
C7-C8-C9: 119.3
C8-C9-C10: 120.1
C9-C10-N11: 119.3
C9-C10-C5: 121.5
N11-C10-C5: 119.1

CN(CN)c1cccnc1Cc1ncnn1[P@](C)CC(C)(C)C

bond: length (Å)
C1-N2: 1.449
N2-C3: 1.481
C3-N4: 1.433
N2-C5: 1.409
C5:C6: 1.394
C6:C7: 1.389
C7:C8: 1.385
C8:N9: 1.335
N9:C10: 1.333
C10-C11: 1.512
C11-C12: 1.494
C12:N13: 1.321
N13:C14: 1.361
C14:N15: 1.314
N15:N16: 1.370
N16-P17: 1.754
P17-C18: 1.828
P17-C19: 1.838
C19-C20: 1.537
C20-C21: 1.528
C20-C22: 1.527
C20-C23: 1.528
C10:C5: 1.412
N16:C12: 1.354

angle: value (degrees)
C1-N2-C3: 111.4
C1-N2-C5: 115.9
C3-N2-C5: 113.5
N2-C3-N4: 115.8
N2-C5-C6: 123.4
N2-C5-C10: 119.2
C6-C5-C10: 117.4
C5-C6-C7: 119.5
C6-C7-C8: 118.6
C7-C8-N9: 122.9
C8-N9-C10: 118.7
N9-C10-C11: 115.1
N9-C10-C5: 122.7
C11-C10-C5: 122.2

CN(CN)c1nc2c(s1)C[C@](O)(C(=O)O)CC2

bond: length (Å)
C1-N2: 1.447
N2-C3: 1.471
C3-N4: 1.437
N2-C5: 1.364
C5:N6: 1.305
N6:C7: 1.381
C7:C8: 1.355
C8:S9: 1.733
C8-C10: 1.494
C10-C11: 1.538
C11-O12: 1.410
C11-C13: 1.517
C13=O14: 1.206
C13-O15: 1.340
C11-C16: 1.535
C16-C17: 1.526
S9:C5: 1.751
C17-C7: 1.493

angle: value (degrees)
C1-N2-C3: 118.8
C1-N2-C5: 118.5
C3-N2-C5: 116.0
N2-C3-N4: 115.5
N2-C5-N6: 123.6
N2-C5-S9: 121.5
N6-C5-S9: 114.9
C5-N6-C7: 110.1
N6-C7-C8: 116.6
N6-C7-C17: 121.0
C8-C7-C17: 122.4
C7-C8-S9: 109.6
C7-C8-C10: 126.0
S9-C8-C10: 124.4

CN(CN)c1nsnc1N(C)C(=O)c1nnc(C[N+](=O)[O-])o1

bond: length (Å)
C1-N2: 1.459
N2-C3: 1.473
C3-N4: 1.441
N2-C5: 1.384
C5:N6: 1.320
N6:S7: 1.633
S7:N8: 1.626
N8:C9: 1.311
C9-N10: 1.407
N10-C11: 1.459
N10-C12: 1.361
C12=O13: 1.215
C12-C14: 1.492
C14:N15: 1.291
N15:N16: 1.395
N16:C17: 1.290
C17-C18: 1.474
C18-N19: 1.506
N19=O20: 1.218
N19-O21: 1.216
C17:O22: 1.348
C9:C5: 1.443
O22:C14: 1.350

angle: value (degrees)
C1-N2-C3: 113.6
C1-N2-C5: 116.5
C3-N2-C5: 115.0
N2-C3-N4: 117.9
N2-C5-N6: 122.9
N2-C5-C9: 125.0
N6-C5-C9: 112.0
C5-N6-S7: 107.8
N6-S7-N8: 98.8
S7-N8-C9: 107.1
N8-C9-N10: 120.1
N8-C9-C5: 114.2
N10-C9-C5: 125.6
C9-N10-C11: 117.9

CN(CN1CC[C@](CN)(C[C@H](O)C(=O)O)C1)c1nnco1

bond: length (Å)
C1-N2: 1.450
N2-C3: 1.442
C3-N4: 1.457
N4-C5: 1.467
C5-C6: 1.532
C6-C7: 1.547
C7-C8: 1.528
C8-N9: 1.468
C7-C10: 1.536
C10-C11: 1.525
C11-O12: 1.418
C11-C13: 1.528
C13=O14: 1.201
C13-O15: 1.334
C7-C16: 1.563
N2-C17: 1.345
C17:N18: 1.303
N18:N19: 1.405
N19:C20: 1.279
C20:O21: 1.369
C16-N4: 1.466
O21:C17: 1.354

angle: value (degrees)
C1-N2-C3: 119.0
C1-N2-C17: 121.9
C3-N2-C17: 118.7
N2-C3-N4: 110.9
C3-N4-C5: 111.7
C3-N4-C16: 111.3
C5-N4-C16: 103.2
N4-C5-C6: 105.5
C5-C6-C7: 103.9
C6-C7-C8: 111.8
C6-C7-C10: 109.5
C6-C7-C16: 102.9
C8-C7-C10: 112.3
C8-C7-C16: 109.6